Conformers (calculated, isolated molecules, atoms numbered as in the SMILES, hydrogens last, from a machine-learned potential, ±0.1 kcal/mol)

FC(F)(F)c1cc(S)[nH]n1:

| conformer | shape | relative energy (kcal/mol) |
| --- | --- | --- |
| 1 | F1-C2-C5-C6 -12°; C6-C7-S8-H12 -93° | 0.00 |
| 2 | F1-C2-C5-C6 17°; C6-C7-S8-H12 -91° | 0.02 |

N#Cc1cc(C(N)=O)[nH]n1:

| conformer | shape | relative energy (kcal/mol) |
| --- | --- | --- |
| 1 | C4-C5-C6-N7 1°; C5-C6-N7-H12 -3° | 0.00 |
| 2 | C4-C5-C6-N7 -158°; C5-C6-N7-H12 174° | 4.50 |

N#Cc1cc(C=O)[nH]n1:

| conformer | shape | relative energy (kcal/mol) |
| --- | --- | --- |
| 1 | C4-C5-C6-O7 180° | 0.00 |
| 2 | C4-C5-C6-O7 -1° | 3.02 |

N#Cc1cc(CN)[nH]n1:

| conformer | shape | relative energy (kcal/mol) |
| --- | --- | --- |
| 1 | C4-C5-C6-N7 154°; C5-C6-N7-H13 166° | 0.00 |
| 2 | C4-C5-C6-N7 25°; C5-C6-N7-H13 68° | 2.67 |
| 3 | C4-C5-C6-N7 88°; C5-C6-N7-H13 58° | 2.78 |